**Computed geometry (isolated molecules, Å, at the energy minimum)**

COc1c(N(C)C(=O)O)ccc2oc(B(O)O)nc12, C10H11BN2O6

Rotational constants (GHz): 0.910, 0.201, 0.180

30
C10H11BN2O6
C 2.5710 0.4253 0.0613
O 1.6554 -0.6490 0.2561
C 0.3409 -0.4096 0.1025
C -0.5211 -1.4690 0.4097
N 0.0436 -2.7087 0.8227
C 0.4879 -3.6207 -0.2196
C 0.5498 -2.8689 2.0742
O 1.2175 -3.8064 2.4494
O 0.1851 -1.8558 2.8948
C -1.9081 -1.3530 0.2906
C -2.5191 -0.1826 -0.1359
C -1.6506 0.8504 -0.4305
O -1.9765 2.0997 -0.8658
C -0.7796 2.7390 -1.0113
B -0.6913 4.2270 -1.5015
O 0.5345 4.7927 -1.6143
O -1.8221 4.9021 -1.7969
N 0.2599 2.0210 -0.7129
C -0.2597 0.7832 -0.3287
H 2.5464 0.7756 -0.9680
H 2.3412 1.2537 0.7279
H 3.5464 0.0135 0.2966
H 0.8414 -4.5316 0.2509
H 1.2966 -3.1762 -0.8017
H -0.3483 -3.8442 -0.8786
H 0.5704 -2.0833 3.7472
H -2.5040 -2.2146 0.5563
H -3.5887 -0.0819 -0.2251
H 1.2251 4.1725 -1.3630
H -1.6440 5.7996 -2.0863

COc1c(N(C)[C@H](NO)C(C)C)cc(O)c(S(N)(=O)=O)c1F, C12H20FN3O5S

Rotational constants (GHz): 0.527, 0.151, 0.132

42
C12H20FN3O5S
C -1.5461 -2.4466 0.3856
O -1.6284 -1.0448 0.6632
C -1.2316 -0.2049 -0.3362
C -0.2706 0.8016 -0.0593
N 0.3396 0.8513 1.1828
C 0.8824 2.1203 1.6290
C 0.8835 -0.3680 1.7679
N 0.1846 -0.5661 3.0460
O 0.1225 -1.9854 3.2901
C 2.4066 -0.3056 1.9100
C 3.0339 -0.2301 0.5217
C 2.9778 -1.4926 2.6770
C -0.0181 1.7726 -1.0245
C -0.6467 1.7643 -2.2685
O -0.2894 2.7383 -3.1219
C -1.5717 0.7532 -2.5653
S -2.3818 0.6108 -4.1034
N -3.9695 0.7802 -3.7593
O -1.9992 1.7669 -4.8717
O -2.1883 -0.7005 -4.6189
C -1.8448 -0.1917 -1.5683
F -2.8077 -1.0928 -1.8035
H -0.6464 -2.6667 -0.1910
H -1.4889 -2.9398 1.3509
H -2.4196 -2.7842 -0.1661
H 1.0194 2.0800 2.7063
H 0.1661 2.9075 1.4047
H 1.8396 2.3790 1.1633
H 0.6498 -1.1976 1.0985
H -0.7819 -0.3387 2.8344
H 0.5030 -2.0715 4.1660
H 2.6602 0.5972 2.4684
H 2.6422 0.5992 -0.0669
H 2.8367 -1.1499 -0.0327
H 4.1145 -0.1129 0.5963
H 4.0668 -1.4441 2.6618
H 2.6725 -2.4376 2.2279
H 2.6598 -1.4898 3.7173
H 0.7112 2.5486 -0.8510
H -0.7890 2.6213 -3.9477
H -4.4951 -0.0559 -3.9642
H -4.3578 1.6254 -4.1485